**Calculated conformers (isolated molecules, atoms numbered as in the SMILES, hydrogens last, ±0.1 kcal/mol)**

CC(=O)c1cnc([C@@](C)(O)C2CCCCC2)[nH]1:

conformer: shape | ΔE (kcal/mol)
1: C1-C2-C4-C5 0°; N6-C7-C8-C9 61°; C7-C8-O10-H25 -172°; C7-C8-C11-C12 -180°; C8 on C11 equatorial | 0.00
2: C1-C2-C4-C5 -2°; N6-C7-C8-C9 -119°; C7-C8-O10-H25 3°; C7-C8-C11-C12 -179°; C8 on C11 equatorial; hydrogen bond O10-H···N6 2.03 Å | 0.16
3: C1-C2-C4-C5 0°; N6-C7-C8-C9 53°; C7-C8-O10-H25 176°; C7-C8-C11-C12 -53°; C8 on C11 equatorial | 0.19
4: C1-C2-C4-C5 0°; N6-C7-C8-C9 45°; C7-C8-O10-H25 -83°; C7-C8-C11-C12 -57°; C8 on C11 equatorial | 0.26

C=CC[C@@H](C=O)/C=C/c1ccc(F)cc1:

1: C1-C2-C3-C4 120°; C2-C3-C4-C5 177°; C3-C4-C5-O6 3°; C3-C4-C7-C8 137°; C7-C8-C9-C10 -163° | 0.00
2: C1-C2-C3-C4 -3°; C2-C3-C4-C5 172°; C3-C4-C5-O6 5°; C3-C4-C7-C8 146°; C7-C8-C9-C10 12° | 0.51
3: C1-C2-C3-C4 -119°; C2-C3-C4-C5 63°; C3-C4-C5-O6 -137°; C3-C4-C7-C8 -10°; C7-C8-C9-C10 16° | 0.58
4: C1-C2-C3-C4 116°; C2-C3-C4-C5 165°; C3-C4-C5-O6 116°; C3-C4-C7-C8 102°; C7-C8-C9-C10 161° | 0.71
5: C1-C2-C3-C4 103°; C2-C3-C4-C5 -77°; C3-C4-C5-O6 -11°; C3-C4-C7-C8 120°; C7-C8-C9-C10 7° | 1.09

C=CC[C@@H](C=O)/C=C\c1ccc(F)cc1:

1: C1-C2-C3-C4 -120°; C2-C3-C4-C5 63°; C3-C4-C5-O6 -133°; C3-C4-C7-C8 137°; C7-C8-C9-C10 -144° | 0.00
2: C1-C2-C3-C4 4°; C2-C3-C4-C5 66°; C3-C4-C5-O6 -136°; C3-C4-C7-C8 137°; C7-C8-C9-C10 38° | 0.05
3: C1-C2-C3-C4 113°; C2-C3-C4-C5 168°; C3-C4-C5-O6 5°; C3-C4-C7-C8 129°; C7-C8-C9-C10 130° | 0.79
4: C1-C2-C3-C4 -116°; C2-C3-C4-C5 -68°; C3-C4-C5-O6 -6°; C3-C4-C7-C8 115°; C7-C8-C9-C10 -45° | 1.06
5: C1-C2-C3-C4 121°; C2-C3-C4-C5 169°; C3-C4-C5-O6 135°; C3-C4-C7-C8 132°; C7-C8-C9-C10 48° | 1.16

CN(C)c1cccc(NCC#N)c1:

1: C1-N2-C4-C5 17°; C7-C8-N9-C10 -165°; C8-N9-C10-C11 60° | 0.00
2: C1-N2-C4-C5 -164°; C7-C8-N9-C10 20°; C8-N9-C10-C11 62° | 0.37
3: C1-N2-C4-C5 164°; C7-C8-N9-C10 19°; C8-N9-C10-C11 62° | 0.43
4: C1-N2-C4-C5 164°; C7-C8-N9-C10 19°; C8-N9-C10-C11 171° | 1.06
5: C1-N2-C4-C5 17°; C7-C8-N9-C10 161°; C8-N9-C10-C11 -171° | 1.19

Cc1ccc(/C=N/OC(=O)CF)cc1:

1: C4-C5-C6-N7 180°; C6-N7-O8-C9 180°; N7-O8-C9-O10 180°; O8-C9-C11-F12 180° | 0.00
2: C4-C5-C6-N7 -180°; C6-N7-O8-C9 179°; N7-O8-C9-O10 0°; O8-C9-C11-F12 1° | 0.56
3: C4-C5-C6-N7 0°; C6-N7-O8-C9 180°; N7-O8-C9-O10 0°; O8-C9-C11-F12 180° | 0.77
4: C4-C5-C6-N7 4°; C6-N7-O8-C9 176°; N7-O8-C9-O10 170°; O8-C9-C11-F12 -59° | 2.40

Cc1ccc(/C=N\OC(=O)CF)cc1:

1: C4-C5-C6-N7 -2°; C6-N7-O8-C9 -178°; N7-O8-C9-O10 -179°; O8-C9-C11-F12 179° | 0.00
2: C4-C5-C6-N7 180°; C6-N7-O8-C9 -180°; N7-O8-C9-O10 0°; O8-C9-C11-F12 0° | 0.80
3: C4-C5-C6-N7 175°; C6-N7-O8-C9 178°; N7-O8-C9-O10 -3°; O8-C9-C11-F12 177° | 2.14
4: C4-C5-C6-N7 -179°; C6-N7-O8-C9 173°; N7-O8-C9-O10 168°; O8-C9-C11-F12 -58° | 2.70